# Deprotonation enthalpies (calculated, gas phase, 298.15 K, ±2 kJ/mol)

## C1Cc2nsnc2CN1

ion formed: atom; deprotonation enthalpy (kJ/mol)
C1Cc2nsnc2C[N-]1: N; 1574

## O=C(CO)Nc1cccc(S)c1

O=C(CO)Nc1cccc([S-])c1: S; 1387
O=C(CO)[N-]c1cccc(S)c1: N; 1406
O=C([CH-]O)Nc1cccc(S)c1: C; 1515